Computed conformers (isolated molecules, atoms numbered as in the SMILES, hydrogens last, from a machine-learned potential, ±0.4 kJ/mol)

FC(F)(F)c1ccc(C=C=CC2CCC2)cc1:

conformer: shape | energy above the lowest (kJ/mol)
1: F1-C2-C5-C6 -51°; C7-C8-C9-C10 -1°; C10-C11-C12-C13 -108° | 0.0
2: F1-C2-C5-C6 -37°; C7-C8-C9-C10 1°; C10-C11-C12-C13 5° | 0.1
3: F1-C2-C5-C6 -26°; C7-C8-C9-C10 174°; C10-C11-C12-C13 103° | 1.9
4: F1-C2-C5-C6 113°; C7-C8-C9-C10 178°; C10-C11-C12-C13 103° | 1.9
5: F1-C2-C5-C6 144°; C7-C8-C9-C10 177°; C10-C11-C12-C13 109° | 2.0

COC(=O)[C@@H]1C[C@@H](C)OC1=O:

1: C1-O2-C3-O4 3°; O2-C3-C5-C6 -159° | 0.0
2: C1-O2-C3-O4 4°; O2-C3-C5-C6 -149° | 2.5
3: C1-O2-C3-O4 -2°; O2-C3-C5-C6 62° | 4.7

C[C@@H](C[Si](C)(C)C)c1cccc(Cl)c1O:

1: C1-C2-C3-Si4 -175°; C2-C3-Si4-C5 -72°; C1-C2-C8-C9 -66°; C12-C14-O15-H34 1° | 0.0
2: C1-C2-C3-Si4 -64°; C2-C3-Si4-C5 -38°; C1-C2-C8-C9 -60°; C12-C14-O15-H34 1° | 8.3
3: C1-C2-C3-Si4 72°; C2-C3-Si4-C5 -177°; C1-C2-C8-C9 143°; C12-C14-O15-H34 -1° | 16.7

c1nnc2c(n1)COC[C@@H]2C[C@@H]1CCCCCN1:

1: C9-C10-C11-C12 60°; C10-C11-C12-C13 175° | 0.0
2: C9-C10-C11-C12 -88°; C10-C11-C12-C13 177° | 0.9
3: C9-C10-C11-C12 -167°; C10-C11-C12-C13 -160° | 1.2
4: C9-C10-C11-C12 -70°; C10-C11-C12-C13 -164° | 3.1
5: C9-C10-C11-C12 -70°; C10-C11-C12-C13 -161°; hydrogen bond N18-H···O8 2.03 Å | 5.7